## Conformers (calculated, isolated molecules, atoms numbered as in the SMILES, hydrogens last, machine-learned potential, ±0.1 kcal/mol)

### COC(=O)c1c(Cl)c(/N=N/c2n[nH]nc2C)cc2nc[nH]c12

| conformer | shape | ΔE (kcal/mol) |
| --- | --- | --- |
| 1 | C1-O2-C3-O4 1°; O2-C3-C5-C6 0°; C6-C8-N9-N10 171°; N9-N10-C11-N12 -179°; hydrogen bond N21-H···O4 2.06 Å | 0.00 |
| 2 | C1-O2-C3-O4 0°; O2-C3-C5-C6 -2°; C6-C8-N9-N10 160°; N9-N10-C11-N12 -12°; hydrogen bond N21-H···O4 2.07 Å | 3.06 |

### CC(=O)CC(=O)/N=C/CC#N

| conformer | shape | ΔE (kcal/mol) |
| --- | --- | --- |
| 1 | C1-C2-C4-C5 174°; C2-C4-C5-O6 110°; C4-C5-N7-C8 118°; N7-C8-C9-C10 3° | 0.00 |
| 2 | C1-C2-C4-C5 177°; C2-C4-C5-O6 104°; C4-C5-N7-C8 110°; N7-C8-C9-C10 124° | 0.17 |
| 3 | C1-C2-C4-C5 -178°; C2-C4-C5-O6 -107°; C4-C5-N7-C8 -117°; N7-C8-C9-C10 133° | 0.37 |